# Enthalpies of isomers of C6H9FO4S, computed (isolated molecules, 298.15 K, from a machine-learned potential, ±0.02 eV)

isomer: enthalpy above the lowest of these (eV)
CS(=O)(=O)[C@H]1C(=O)OC[C@@H]1CF: 0.000
CS(=O)(=O)CC(=O)/C=C(\O)CF: 0.428
CS(=O)(=O)/C(O)=C/C(=O)CCF: 0.717